## Proton affinities of CS(=O)C1NC(=O)C1CCl, computed (gas phase, 298.15 K, from a machine-learned potential, ±2 kJ/mol)

ion formed,atom,proton affinity (kJ/mol)
CS(=[OH+])C1NC(=O)C1CCl,O,867.6
CS(=O)C1NC(=[OH+])C1CCl,O,846.8